Bonds broken and formed, calculated (isolated molecules, 298.15 K, bond dissociation enthalpies in kJ/mol, from a machine-learned potential, ±3 kJ/mol)

CC(=O)ONCc1ccc(C#N)cc1 + Br → N#Cc1ccc(CNBr)cc1 + CC(=O)O: ΔH -61 kJ/mol
  broken: N-O in CC(=O)ONCc1ccc(C#N)cc1 239, Br-H in Br 365
  formed: N-Br in N#Cc1ccc(CNBr)cc1 208, O-H in CC(=O)O 457

CC(=O)ONCc1ccc(N)cc1 + ClCl → CC(=O)ONCc1ccc(N)c(Cl)c1 + Cl: ΔH -128 kJ/mol
  broken: C-H in CC(=O)ONCc1ccc(N)cc1 473, Cl-Cl in ClCl 242
  formed: C-Cl in CC(=O)ONCc1ccc(N)c(Cl)c1 412, H-Cl in Cl 431

CC(=O)ONCc1ccc([N+](=O)[O-])cc1 + S → CC(=O)S + O=[N+]([O-])c1ccc(CNO)cc1: ΔH 44 kJ/mol
  broken: C-O in CC(=O)ONCc1ccc([N+](=O)[O-])cc1 294, S-H in S 380
  formed: C-S in CC(=O)S 310, O-H in O=[N+]([O-])c1ccc(CNO)cc1 320